Calculated proton affinities (isolated molecules, 298.15 K, ±0.02 eV)

CSCC(=O)SCCCO:

ion formed	atom	proton affinity (eV)
CSCC(=[OH+])SCCCO	O	9.208
C[SH+]CC(=O)SCCCO	S	8.789
CSCC(=O)[SH+]CCCO	S	8.417

O=C(O)c1[nH]c(N=Cc2cncnn2)cc1O:

ion formed	atom	proton affinity (eV)
O=C(O)c1[nH]c(N=Cc2cncn[nH+]2)cc1O	N	9.260
O=C(O)c1[nH]c(N=Cc2cnc[nH+]n2)cc1O	N	9.254
O=C(O)c1[nH]c([NH+]=Cc2cncnn2)cc1O	N	9.112
OC(=[OH+])c1[nH]c(N=Cc2cncnn2)cc1O	O	8.994
O=C(O)c1[nH]c(N=Cc2c[nH+]cnn2)cc1O	N	8.817
O=C([OH2+])c1[nH]c(N=Cc2cncnn2)cc1O	O	7.926

N#CC(=O)C=CC(O)C#N:

ion formed	atom	proton affinity (eV)
N#CC(=O)C=CC(O)C#[NH+]	N	7.942
N#CC(O)C=CC(=O)C#[NH+]	N	7.659
N#CC(=[OH+])C=CC(O)C#N	O	7.639